Computed reaction energies (gas phase, 298.15 K, ±0.6 kcal/mol):

| reaction | ΔH (kcal/mol) | Gibbs energy of reaction (kcal/mol) |
| --- | --- | --- |
| O=[N+]([O-])c1cc(Cl)cnn1 + O = Clc1ccnnc1 + O[N+](=O)[O-] | 24.1 | 22.8 |
| Clc1cnncc1Cl + Cl = Clc1ccnnc1 + ClCl | 26.7 | 25.8 |
| CC(C)=C(C)N + O = CC(C)C(C)(N)O | -12.2 | 0.6 |
| CC(CCl)C(C)(N)O + Cl = CC(C)C(C)(N)O + ClCl | 28.8 | 27.8 |
| C#CCC + NCO = C#CCC(N)O + C | -8.5 | -6.1 |
| C#C + CCC(N)O = C#CCC(N)O + C | -8.5 | -8.2 |
| CC(CCCCl)CC1CC1 + Cl = CCCC(C)CC1CC1 + ClCl | 29.0 | 27.6 |
| CCCC(C)(Cl)CC1CC1 + Cl = CCCC(C)CC1CC1 + ClCl | 34.1 | 32.5 |
| C=C=O + CC = CC=C=O + C | -0.9 | -1.1 |
| O=C=CCCl + Cl = CC=C=O + ClCl | 27.7 | 27.3 |
| C=CC(Cl)SC=CN(C)C + Cl = C=CCSC=CN(C)C + ClCl | 28.3 | 27.9 |
| CN(C)C=CSCCCO = C=CCSC=CN(C)C + O | 8.4 | -3.5 |